# Computed isomers (gas phase, 298.15 K)

## C4H7F2NS (±0.008 eV)

isomer: enthalpy above the lowest of these (eV)
CS[C@H]1N[C@@H]1C(F)F: 0.000
CS[C@H]1N[C@H]1C(F)F: 0.054

## C16H23N3O3S (±0.014 eV)

C=C[C@H](CO)c1nc2c(n1CO)[C@H]1[C@H](C(N)=O)CS[C@H]1CCC2: 0.000
C=C[C@H](CO)c1nc2c(n1CO)[C@H]1[C@H](CCC2)SC[C@@H]1C(N)=O: 0.028
C=C[C@H](CO)c1nc2c(n1CO)[C@@H]1[C@H](C(N)=O)CS[C@H]1CCC2: 0.080
C=C[C@H](CO)c1nc2c(n1CO)[C@H]1[C@@H](CCC2)SC[C@H]1C(N)=O: 0.102

## C5H11NS (±0.007 eV)

CSC/C=C/CN: 0.000
CSC/C=C\CN: 0.068

## C20H22FNS (±0.014 eV)

F[C@@H]1C[C@]2(CCc3cccnc3)C[C@]2(CSc2ccccc2)C1: 0.000
F[C@H]1C[C@]2(CCc3cccnc3)C[C@]2(CSc2ccccc2)C1: 0.056

## C9H8FNO2S (±0.03 eV)

CS(=O)(=O)c1c[nH]c2cc(F)ccc12: 0.000
CS(=O)(=O)c1cccc2cc(F)[nH]c12: 0.016
CS(=O)(=O)c1cc2cccc(F)c2[nH]1: 0.160
CS(=O)(=O)c1ccc2c(F)c[nH]c2c1: 0.274
C#Cc1cccc(S(=O)(=O)NCF)c1: 1.825

## C7H13ClN2O (±0.02 eV)

NC(=O)N1CCCC[C@H](Cl)C1: 0.000
NC(=O)CN[C@H]1CC[C@@H](Cl)C1: 0.336
N[C@H](C(=O)NCCl)C1CCC1: 1.136
CC(=O)NN1CCC(Cl)CC1: 1.172
CC(=O)N/C=C\N(C)CCCl: 1.182
N[C@H](CCl)C(=O)NCC1CC1: 1.206

## C7H10N2O2 (±0.009 eV)

C=C[C@H](C=O)N/C=C\C(N)=O: 0.000
C=C[C@H](C=O)N/C=C/C(N)=O: 0.073

## C10H18Si (±0.009 eV)

C=C/C=C(\C1CC1)[Si](C)(C)C: 0.000
C=C/C=C(/C1CC1)[Si](C)(C)C: 0.013